## Computed bonds broken and formed (isolated molecules, 298.15 K, bond dissociation enthalpies in kJ/mol, ±1.9 kJ/mol)

ClC1CCCS1 + CCl -> CC1CCCS1 + ClCl: ΔH 86.1 kJ/mol
  broken: C-Cl in ClC1CCCS1 319.3, C-Cl in CCl 349.7
  formed: C-C in CC1CCCS1 340.9, Cl-Cl in ClCl 242.0

ClC1CCCSC1 + S -> SC1(Cl)CCCSC1 + [H][H]: ΔH 56.6 kJ/mol
  broken: C-H in ClC1CCCSC1 405.0, S-H in S 380.5
  formed: C-S in SC1(Cl)CCCSC1 293.5, H-H in [H][H] 435.4